Computed positions (Å), relaxed molecules. Atoms in the order of the SMILES, hydrogens last

# O=C(O)NB(O)O

Bonds of each atom but hydrogen, with their lengths:
O1: C2 1.215
C2: O1 1.215, O3 1.344, N4 1.357
O3: C2 1.344, H8 0.964
N4: C2 1.357, B5 1.453, H9 1.005
B5: N4 1.453, O6 1.360, O7 1.350
O6: B5 1.360, H10 0.959
O7: B5 1.350, H11 0.969

Double bond: O1=C2

atom x y z
O1 -0.843 -1.632 -0.346
C2 -0.263 -0.771 -0.978
O3 -0.087 -0.842 -2.309
N4 0.282 0.356 -0.454
B5 0.227 0.693 0.958
O6 0.815 1.869 1.306
O7 -0.375 -0.113 1.858
H8 -0.499 -1.668 -2.586
H9 0.730 0.972 -1.110
H10 0.741 2.033 2.248
H11 -0.729 -0.898 1.413

# COC(=O)C=C=CC#N

Bonds of each atom but hydrogen, with their lengths:
C1: O2 1.434, H10 1.087, H11 1.083, H12 1.086
O2: C1 1.434, C3 1.336
C3: O2 1.336, O4 1.203, C5 1.486
O4: C3 1.203
C5: C3 1.486, C6 1.306, H13 1.081
C6: C5 1.306, C7 1.311
C7: C6 1.311, C8 1.430, H14 1.081
C8: C7 1.430, N9 1.159
N9: C8 1.159

Double bonds: C3=O4, C5=C6, C6=C7
Triple bond: C8#N9

atom x y z
C1 -0.856 0.756 -2.314
O2 -0.471 0.274 -1.019
C3 0.357 -0.774 -1.049
O4 0.760 -1.301 -2.052
C5 0.737 -1.234 0.312
C6 0.319 -0.654 1.405
C7 -0.113 -0.079 2.501
C8 0.600 0.997 3.117
N9 1.158 1.868 3.639
H10 0.021 1.080 -2.868
H11 -1.521 1.589 -2.124
H12 -1.363 -0.027 -2.870
H13 1.398 -2.089 0.349
H14 -1.029 -0.408 2.971